## Bond dissociation enthalpy by substituent, calculated (gas phase, 298.15 K, ±0.03 eV)

{"substituent": "phenyl", "molecule": "O=C(Cc1ccccc1)c1cccc(F)c1", "product": "O=C([CH]c1ccccc1)c1cccc(F)c1 + [H]", "bond_dissociation_enthalpy_ev": 3.640}
{"substituent": "methylsulfonyl", "molecule": "CS(=O)(=O)CC(=O)c1cccc(F)c1", "product": "CS(=O)(=O)[CH]C(=O)c1cccc(F)c1 + [H]", "bond_dissociation_enthalpy_ev": 4.293}
{"substituent": "nitro", "molecule": "O=C(C[N+](=O)[O-])c1cccc(F)c1", "product": "O=C([CH][N+](=O)[O-])c1cccc(F)c1 + [H]", "bond_dissociation_enthalpy_ev": 4.243}
{"substituent": "methoxy", "molecule": "COCC(=O)c1cccc(F)c1", "product": "CO[CH]C(=O)c1cccc(F)c1 + [H]", "bond_dissociation_enthalpy_ev": 3.663}
{"substituent": "H", "molecule": "CC(=O)c1cccc(F)c1", "product": "[CH2]C(=O)c1cccc(F)c1 + [H]", "bond_dissociation_enthalpy_ev": 4.192}
{"substituent": "methylthio", "molecule": "CSCC(=O)c1cccc(F)c1", "product": "CS[CH]C(=O)c1cccc(F)c1 + [H]", "bond_dissociation_enthalpy_ev": 3.637}
{"substituent": "chloro", "molecule": "O=C(CCl)c1cccc(F)c1", "product": "O=C([CH]Cl)c1cccc(F)c1 + [H]", "bond_dissociation_enthalpy_ev": 3.906}
{"substituent": "tert-butyl", "molecule": "CC(C)(C)CC(=O)c1cccc(F)c1", "product": "CC(C)(C)[CH]C(=O)c1cccc(F)c1 + [H]", "bond_dissociation_enthalpy_ev": 4.002}
{"substituent": "carboxy", "molecule": "O=C(O)CC(=O)c1cccc(F)c1", "product": "O=C(O)[CH]C(=O)c1cccc(F)c1 + [H]", "bond_dissociation_enthalpy_ev": 3.965}
{"substituent": "isopropyl", "molecule": "CC(C)CC(=O)c1cccc(F)c1", "product": "CC(C)[CH]C(=O)c1cccc(F)c1 + [H]", "bond_dissociation_enthalpy_ev": 3.989}
{"substituent": "hydroxymethyl", "molecule": "O=C(CCO)c1cccc(F)c1", "product": "O=C([CH]CO)c1cccc(F)c1 + [H]", "bond_dissociation_enthalpy_ev": 4.076}
{"substituent": "mercapto", "molecule": "O=C(CS)c1cccc(F)c1", "product": "O=C([CH]S)c1cccc(F)c1 + [H]", "bond_dissociation_enthalpy_ev": 3.508}